## Computed conformers (gas phase, atoms numbered as in the SMILES, hydrogens last, ±0.4 kJ/mol)

### CO[C@H]1CO[C@H](C(N)=O)C1

{"conformer": "1", "shape": "C1-O2-C3-C4 170°; O5-C6-C7-N8 -9°; C6-C7-N8-H18 10°", "energy_above_the_lowest_kj_per_mol": 0.0}
{"conformer": "2", "shape": "C1-O2-C3-C4 79°; O5-C6-C7-N8 -5°; C6-C7-N8-H18 176°", "energy_above_the_lowest_kj_per_mol": 1.0}
{"conformer": "3", "shape": "C1-O2-C3-C4 175°; O5-C6-C7-N8 7°; C6-C7-N8-H18 174°", "energy_above_the_lowest_kj_per_mol": 2.7}
{"conformer": "4", "shape": "C1-O2-C3-C4 72°; O5-C6-C7-N8 5°; C6-C7-N8-H18 173°", "energy_above_the_lowest_kj_per_mol": 5.5}
{"conformer": "5", "shape": "C1-O2-C3-C4 -57°; O5-C6-C7-N8 5°; C6-C7-N8-H18 8°", "energy_above_the_lowest_kj_per_mol": 7.6}

### CO[C@H]1CO[C@@H](C(N)=O)C1

{"conformer": "1", "shape": "C1-O2-C3-C4 -178°; O5-C6-C7-N8 -19°; C6-C7-N8-H18 16°", "energy_above_the_lowest_kj_per_mol": 0.0}
{"conformer": "2", "shape": "C1-O2-C3-C4 79°; O5-C6-C7-N8 -9°; C6-C7-N8-H18 12°", "energy_above_the_lowest_kj_per_mol": 6.5}
{"conformer": "3", "shape": "C1-O2-C3-C4 175°; O5-C6-C7-N8 6°; C6-C7-N8-H18 -8°", "energy_above_the_lowest_kj_per_mol": 10.0}
{"conformer": "4", "shape": "C1-O2-C3-C4 72°; O5-C6-C7-N8 7°; C6-C7-N8-H18 -9°", "energy_above_the_lowest_kj_per_mol": 12.4}